Reaction enthalpies from bond strengths (computed, gas phase, 298.15 K, bond dissociation enthalpies in kcal/mol, ±0.5 kcal/mol)

CC(=O)CSC(C)=O + ammonia (N) → CC(=O)CSC(=O)CN + hydrogen ([H][H])
Broken: C-H in CC(=O)CSC(C)=O 97.1, N-H in ammonia (N) 107.2
Formed: C-N in CC(=O)CSC(=O)CN 81.0, H-H in hydrogen ([H][H]) 104.1
ΔH = 204.3 - 185.1 = 19.2 kcal/mol

O=C1CC(Cl)CN1F + hydrogen ([H][H]) → O=C1CC(Cl)CN1 + hydrogen fluoride (F)
Broken: N-F in O=C1CC(Cl)CN1F 69.3, H-H in hydrogen ([H][H]) 104.1
Formed: N-H in O=C1CC(Cl)CN1 108.3, F-H in hydrogen fluoride (F) 136.3
ΔH = 173.4 - 244.6 = -71.2 kcal/mol